Conformers, computed (isolated molecules, atoms numbered as in the SMILES, hydrogens last, machine-learned potential, ±0.004 eV)

C=C[C@H](OC(F)(F)F)S/C=C\c1ccc(C)cc1:

| conformer | shape | relative energy (eV) |
| --- | --- | --- |
| 1 | C1-C2-C3-O4 -1°; C2-C3-O4-C5 140°; C3-O4-C5-F6 178°; C2-C3-S9-C10 56°; C3-S9-C10-C11 -163° | 0.000 |
| 2 | C1-C2-C3-O4 0°; C2-C3-O4-C5 137°; C3-O4-C5-F6 59°; C2-C3-S9-C10 59°; C3-S9-C10-C11 170° | 0.002 |
| 3 | C1-C2-C3-O4 9°; C2-C3-O4-C5 102°; C3-O4-C5-F6 -56°; C2-C3-S9-C10 -165°; C3-S9-C10-C11 166° | 0.013 |
| 4 | C1-C2-C3-O4 -128°; C2-C3-O4-C5 101°; C3-O4-C5-F6 -56°; C2-C3-S9-C10 -171°; C3-S9-C10-C11 55° | 0.079 |
| 5 | C1-C2-C3-O4 6°; C2-C3-O4-C5 142°; C3-O4-C5-F6 59°; C2-C3-S9-C10 59°; C3-S9-C10-C11 98° | 0.089 |

CC(=O)Nc1ncnc2nncnc12:

| conformer | shape | relative energy (eV) |
| --- | --- | --- |
| 1 | C1-C2-N4-C5 0°; C2-N4-C5-N6 -1° | 0.000 |
| 2 | C1-C2-N4-C5 179°; C2-N4-C5-N6 1° | 0.165 |
| 3 | C1-C2-N4-C5 -178°; C2-N4-C5-N6 133° | 0.253 |
| 4 | C1-C2-N4-C5 -4°; C2-N4-C5-N6 141° | 0.307 |